Distorted molecules: calculated positions (Å), relaxed positions (Å), forces (kJ/mol/Å, ±0.9) and work on the way back, half of force times distance (kJ/mol); atoms in the order of the SMILES, hydrogens last

# S=C(Br)COc1ccccc1

18
positions, relaxed positions, forces, work
S 0.044 -0.971 3.844 0.034 -0.953 3.839 -73.0 1.5 -120.6 0.7
C -0.883 -0.869 2.484 -0.885 -0.839 2.531 78.2 106.4 285.0 8.2
Br -2.270 0.445 2.395 -2.299 0.417 2.367 21.5 -37.7 -21.7 0.5
C -0.758 -1.799 1.365 -0.777 -1.776 1.340 -76.8 50.5 -164.4 3.4
O -1.141 -1.186 0.128 -1.150 -1.224 0.110 -87.0 -146.4 76.7 2.5
C -0.326 -0.288 -0.435 -0.317 -0.283 -0.439 -4.8 42.5 -60.4 0.2
C -0.787 0.263 -1.625 -0.765 0.280 -1.632 201.7 105.7 1.1 3.1
C 0.056 1.233 -2.272 0.004 1.236 -2.273 -493.4 -129.2 -216.1 12.7
C 1.188 1.666 -1.756 1.224 1.640 -1.731 377.6 23.4 187.5 8.8
C 1.676 1.058 -0.580 1.659 1.076 -0.543 -188.3 -54.1 27.0 1.6
C 0.882 0.091 0.103 0.895 0.112 0.116 161.2 155.1 -96.0 2.1
H 0.249 -2.169 1.302 0.237 -2.179 1.321 31.9 -38.6 11.6 0.1
H -1.494 -2.583 1.546 -1.474 -2.595 1.518 18.1 -20.3 -23.1 0.6
H -1.720 -0.094 -1.984 -1.714 -0.044 -2.033 -50.3 4.6 -52.1 1.2
H -0.340 1.655 -3.233 -0.349 1.669 -3.198 48.8 -39.2 97.6 1.2
H 1.852 2.379 -2.237 1.822 2.387 -2.231 -42.3 0.5 -8.4 0.6
H 2.575 1.400 -0.129 2.600 1.383 -0.108 62.4 7.8 19.8 0.9
H 1.259 -0.294 1.018 1.256 -0.305 1.044 14.6 -32.5 56.4 0.9

Sum of the work: 49.4 kJ/mol. Energy above the relaxed shape: 48.7 kJ/mol

# O=[N+]([O-])c1ccc(-c2ccc([N+](=O)[O-])[nH]2)cc1

24
positions, relaxed positions, forces, work
O 2.076 4.267 2.350 2.076 4.267 2.350 1.2 0.0 0.4 0.0
N 0.923 3.969 2.078 0.923 3.969 2.078 -5.7 0.5 -0.8 0.0
O -0.057 4.654 2.337 -0.057 4.654 2.337 3.1 -0.8 -0.1 0.0
C 0.694 2.696 1.386 0.694 2.696 1.386 3.3 0.6 0.9 0.0
C 1.783 1.887 1.094 1.783 1.887 1.094 -1.0 3.4 0.1 0.0
C 1.561 0.684 0.446 1.561 0.684 0.446 -2.2 -1.7 0.0 0.0
C 0.266 0.294 0.086 0.266 0.294 0.086 -1.3 -0.5 -0.8 0.0
C 0.057 -0.975 -0.602 0.057 -0.975 -0.602 13.3 -6.7 -7.7 0.0
C 0.929 -1.736 -1.370 0.929 -1.736 -1.370 8.2 10.5 3.9 0.0
C 0.233 -2.873 -1.827 0.233 -2.873 -1.827 -11.7 8.1 8.7 0.0
C -1.038 -2.762 -1.315 -1.038 -2.762 -1.315 0.9 -112.0 -68.3 0.0
N -2.144 -3.748 -1.511 -2.160 -3.626 -1.431 -222.5 1419.1 949.3 126.3
O -3.185 -3.283 -0.842 -3.185 -3.283 -0.842 143.7 -169.6 -157.3 0.0
O -2.030 -4.641 -2.098 -2.030 -4.641 -2.098 102.8 -1116.5 -719.5 0.0
N -1.146 -1.620 -0.587 -1.146 -1.620 -0.587 -37.9 -29.5 -4.7 0.0
C -0.807 1.138 0.390 -0.807 1.138 0.390 -0.9 -1.2 -1.1 0.0
C -0.601 2.342 1.046 -0.601 2.342 1.046 -0.2 1.6 1.2 0.0
H 2.773 2.202 1.381 2.773 2.202 1.381 0.5 -0.2 0.3 0.0
H 2.394 0.031 0.233 2.394 0.031 0.233 0.7 -0.8 -0.5 0.0
H 1.947 -1.476 -1.600 1.947 -1.476 -1.600 0.2 1.5 0.8 0.0
H 0.590 -3.671 -2.452 0.590 -3.671 -2.452 3.3 -0.6 -1.6 0.0
H -1.975 -1.378 -0.071 -1.975 -1.378 -0.071 1.0 -4.4 -3.5 0.0
H -1.812 0.873 0.089 -1.812 0.873 0.089 0.9 -0.1 0.5 0.0
H -1.417 3.005 1.283 -1.417 3.005 1.283 0.3 -0.7 -0.2 0.0

Sum of the work: 126.3 kJ/mol. Energy above the relaxed shape: 110.5 kJ/mol

# COC(CF)(OC)[Si](C)(C)C

28
positions, relaxed positions, forces, work
C 1.064 -2.076 -0.890 0.886 -2.130 -0.805 -643.6 -50.4 140.5 64.6
O 0.606 -0.867 -1.500 0.536 -0.939 -1.481 167.6 -232.4 -91.5 1.6
C -0.213 -0.079 -0.754 -0.272 -0.048 -0.739 -102.5 78.8 56.5 4.7
C -0.480 1.064 -1.639 -0.472 1.146 -1.657 136.4 359.7 -200.2 17.1
F -0.939 0.732 -2.989 -0.880 0.779 -2.930 90.7 27.0 191.3 9.0
O -1.441 -0.599 -0.304 -1.490 -0.648 -0.343 -112.9 -190.8 -151.2 10.4
C -2.333 -1.141 -1.410 -2.333 -1.119 -1.394 398.6 -1.8 8.7 0.0
Si 0.496 0.546 0.887 0.494 0.572 0.928 -95.1 262.2 133.9 6.2
C 2.239 0.959 0.696 2.305 0.928 0.646 246.1 170.6 -186.2 10.1
C 0.276 -0.656 2.217 0.238 -0.694 2.272 -281.8 -118.8 307.9 16.1
C -0.358 2.180 1.463 -0.395 2.145 1.404 -106.1 -15.5 -359.6 12.8
H -0.072 -2.639 -0.480 0.012 -2.606 -0.359 298.9 144.0 -47.1 12.1
H 1.270 -2.864 -1.541 1.319 -2.792 -1.551 133.1 -36.0 -142.4 2.7
H 1.624 -1.935 -0.013 1.628 -1.946 -0.024 110.8 7.0 69.5 -0.2
H -1.238 1.751 -1.242 -1.236 1.802 -1.241 5.1 -47.0 -2.2 -1.2
H 0.517 1.752 -1.714 0.467 1.689 -1.765 -211.1 -171.4 -32.7 11.5
H -2.948 -1.829 -0.972 -3.049 -1.790 -0.929 -195.4 -104.3 131.9 10.7
H -2.720 -0.334 -1.931 -2.861 -0.295 -1.874 -127.6 130.8 -61.8 9.8
H -1.770 -1.737 -2.167 -1.755 -1.653 -2.147 17.9 57.3 66.1 3.2
H 2.883 1.442 1.461 2.771 1.287 1.565 -83.3 -74.3 26.5 11.8
H 2.414 1.795 -0.130 2.443 1.698 -0.115 -56.0 -195.8 99.4 9.4
H 2.715 0.011 0.382 2.848 0.042 0.318 34.8 62.3 -12.5 3.7
H 0.862 -1.537 2.026 0.860 -1.578 2.142 37.4 -45.0 18.4 2.0
H -0.894 -1.103 2.291 -0.804 -1.012 2.288 300.5 138.1 -20.3 19.8
H 0.558 -0.237 3.309 0.477 -0.255 3.243 -57.9 -84.1 -246.1 11.2
H -0.051 2.476 2.403 -0.043 2.493 2.378 94.5 56.4 186.8 -1.5
H -1.445 1.976 1.552 -1.469 1.974 1.481 41.6 32.7 -24.1 0.3
H -0.184 3.063 0.705 -0.228 2.950 0.689 -40.3 -159.3 140.4 8.8

Sum of the work: 266.8 kJ/mol. Energy above the relaxed shape: 294.9 kJ/mol